**Calculated conformers (gas phase, atoms numbered as in the SMILES, hydrogens last, ±0.1 kcal/mol)**

CS(=O)(=O)C/N=C\CO:

conformer,shape,ΔE (kcal/mol)
1,C1-S2-C5-N6 -53°; S2-C5-N6-C7 -89°; N6-C7-C8-O9 4°; C7-C8-O9-H18 67°; hydrogen bond O9-H···O3 1.91 Å,0.00
2,C1-S2-C5-N6 57°; S2-C5-N6-C7 89°; N6-C7-C8-O9 -108°; C7-C8-O9-H18 69°; hydrogen bond O9-H···O3 1.99 Å,0.32
3,C1-S2-C5-N6 56°; S2-C5-N6-C7 91°; N6-C7-C8-O9 159°; C7-C8-O9-H18 170°,2.64
4,C1-S2-C5-N6 58°; S2-C5-N6-C7 85°; N6-C7-C8-O9 146°; C7-C8-O9-H18 -70°,3.07
5,C1-S2-C5-N6 178°; S2-C5-N6-C7 90°; N6-C7-C8-O9 -5°; C7-C8-O9-H18 -65°; hydrogen bond O9-H···O4 1.87 Å,3.16

CS(=O)(=O)C/N=C/N:

conformer,shape,ΔE (kcal/mol)
1,C1-S2-C5-N6 57°; S2-C5-N6-C7 91°; N6-C7-N8-H15 14°,0.00
2,C1-S2-C5-N6 -180°; S2-C5-N6-C7 85°; N6-C7-N8-H15 16°,3.39

CS(=O)(=O)C/N=C/c1ccncc1:

conformer,shape,ΔE (kcal/mol)
1,C1-S2-C5-N6 -58°; S2-C5-N6-C7 -95°; N6-C7-C8-C9 3°,0.00
2,C1-S2-C5-N6 -56°; S2-C5-N6-C7 129°; N6-C7-C8-C9 180°,2.19

CS(=O)(=O)C/N=C\c1ccncc1:

conformer,shape,ΔE (kcal/mol)
1,C1-S2-C5-N6 56°; S2-C5-N6-C7 111°; N6-C7-C8-C9 129°,0.00
2,C1-S2-C5-N6 56°; S2-C5-N6-C7 128°; N6-C7-C8-C9 -135°,1.85
3,C1-S2-C5-N6 -51°; S2-C5-N6-C7 153°; N6-C7-C8-C9 39°,3.26
4,C1-S2-C5-N6 -179°; S2-C5-N6-C7 112°; N6-C7-C8-C9 127°,3.80

C[S@@](=O)/C=N/CC1CCC1:

conformer,shape,ΔE (kcal/mol)
1,C1-S2-C4-N5 56°; C4-N5-C6-C7 113°; N5-C6-C7-C8 -68°,0.00
2,C1-S2-C4-N5 70°; C4-N5-C6-C7 115°; N5-C6-C7-C8 -173°,0.04
3,C1-S2-C4-N5 41°; C4-N5-C6-C7 120°; N5-C6-C7-C8 51°,0.49
4,C1-S2-C4-N5 43°; C4-N5-C6-C7 118°; N5-C6-C7-C8 170°,0.50
5,C1-S2-C4-N5 68°; C4-N5-C6-C7 -119°; N5-C6-C7-C8 -171°,0.65

C[S@@](=O)/C=N\CC1CCC1:

conformer,shape,ΔE (kcal/mol)
1,C1-S2-C4-N5 89°; C4-N5-C6-C7 115°; N5-C6-C7-C8 -177°,0.00
2,C1-S2-C4-N5 86°; C4-N5-C6-C7 126°; N5-C6-C7-C8 -175°,0.01
3,C1-S2-C4-N5 87°; C4-N5-C6-C7 140°; N5-C6-C7-C8 -52°,0.22
4,C1-S2-C4-N5 87°; C4-N5-C6-C7 134°; N5-C6-C7-C8 171°,0.46
5,C1-S2-C4-N5 88°; C4-N5-C6-C7 -116°; N5-C6-C7-C8 -170°,0.51